# Conformers of C[P@@](CC(N)=O)[C@@H]1CNCN1, computed (isolated molecules, atoms numbered as in the SMILES, hydrogens last, ±0.4 kJ/mol)

| conformer | shape | relative energy (kJ/mol) |
| --- | --- | --- |
| 1 | C1-P2-C3-C4 162°; P2-C3-C4-N5 84°; C3-C4-N5-H17 -170°; C1-P2-C7-C8 63° | 0.00 |
| 2 | C1-P2-C3-C4 50°; P2-C3-C4-N5 -101°; C3-C4-N5-H17 -177°; C1-P2-C7-C8 -170° | 2.54 |
| 3 | C1-P2-C3-C4 167°; P2-C3-C4-N5 -89°; C3-C4-N5-H17 15°; C1-P2-C7-C8 66°; hydrogen bond N5-H···N11 2.16 Å | 3.00 |
| 4 | C1-P2-C3-C4 174°; P2-C3-C4-N5 62°; C3-C4-N5-H17 -13°; C1-P2-C7-C8 -61°; hydrogen bond N9-H···O6 2.21 Å | 4.23 |
| 5 | C1-P2-C3-C4 173°; P2-C3-C4-N5 65°; C3-C4-N5-H17 -171°; C1-P2-C7-C8 -175° | 5.23 |